Geometry, calculated (isolated molecules, Å, at the energy minimum):

18
C5H8BNO3
C 0.42 0.78 0.08
B 0.97 -1.65 0.91
H 2.62 -2.00 1.93
C 0.15 -0.55 0.20
H 2.24 1.10 1.10
H -3.26 -0.23 -1.81
O -0.60 1.36 -0.63
H 1.10 2.46 1.19
H 1.03 -3.57 1.36
O 2.16 -1.28 1.50
C -1.45 0.33 -0.92
N -1.07 -0.81 -0.46
C 1.50 1.68 0.54
C -2.66 0.66 -1.71
O 0.48 -2.92 0.91
H -3.24 1.44 -1.21
H -2.39 1.03 -2.70
H 1.98 2.16 -0.30
SMILES: Cc1nc(B(O)O)c(C)o1

32
C8H16BN4O2P
C -0.58 1.02 -0.20
H 3.20 -1.21 0.67
H 0.02 -2.40 -3.42
H -1.88 1.04 -1.92
C -1.91 1.32 -0.87
H 1.85 -2.27 1.05
H 2.27 -1.96 -0.63
H -2.98 -0.36 -0.49
O 2.82 2.90 2.68
C 1.07 1.84 1.15
H -0.62 -3.03 0.58
C 2.21 -1.51 0.35
N -3.15 0.89 1.11
O 0.93 4.18 2.13
C 0.36 -1.59 -2.78
B 1.64 3.04 2.03
C -0.36 -3.11 -0.48
H 0.67 -3.44 -0.58
H -2.63 0.19 1.64
P -0.74 -1.51 -1.31
H -4.12 0.82 1.37
N 1.79 0.71 1.10
C 0.09 -0.21 -0.30
H 3.17 2.02 2.50
N -3.06 0.63 -0.29
H 0.12 4.10 1.61
C 1.32 -0.30 0.37
H 0.26 -0.65 -3.34
H -1.01 -3.86 -0.93
H -2.08 2.39 -0.79
N -0.08 2.04 0.51
H 1.41 -1.74 -2.54
SMILES: Cc1nc(B(O)O)nc(CNN)c1P(C)C

23
C9H9BrN4
H -1.70 -1.34 -2.32
Br 1.05 -3.24 2.51
H 0.88 2.55 0.19
C 0.47 -1.83 1.39
N 2.07 2.02 1.74
N 0.10 1.60 -2.15
C -1.95 -1.62 -1.29
H 0.38 0.80 -2.71
H -1.21 2.10 -0.63
C -0.90 -1.16 -0.32
H 2.42 -0.90 3.18
C -0.95 1.21 -1.21
N -0.44 -2.13 0.52
H -1.87 0.86 -1.69
H -2.04 -2.70 -1.23
H -2.92 -1.18 -1.06
H -0.24 2.31 -2.79
C 1.16 1.73 0.84
C 0.56 0.45 0.68
N 2.51 1.04 2.59
C -0.44 0.14 -0.28
C 1.03 -0.54 1.54
C 2.02 -0.17 2.48
SMILES: Cc1nc(Br)c2cnncc2c1CN

42
C13H20BN5O3
H 0.64 3.93 -1.93
H 1.20 3.74 1.48
H 3.26 -0.73 0.65
N -0.06 -3.64 -1.13
C -1.29 -3.32 -0.83
C -0.05 1.24 1.27
N 0.28 -1.71 1.92
C -2.51 -3.68 -1.59
H -0.16 0.26 -1.97
N 3.29 -2.96 -0.13
C 0.57 1.17 -0.14
H 1.23 -1.36 1.89
C 1.07 2.64 -0.39
C -0.66 -0.75 2.44
H -1.57 2.66 0.80
N -1.33 -2.56 0.33
C -0.69 2.34 -1.90
C 2.14 -3.07 -0.15
H -3.01 -2.80 -1.98
O 2.12 -0.26 -1.53
H -1.48 2.92 -1.40
H -1.44 0.60 -0.81
H 0.06 4.44 0.35
H -0.95 2.26 -2.95
C 0.44 3.50 0.74
C -0.51 0.97 -1.24
H -0.88 2.91 2.41
C 0.73 -3.07 -0.14
C -0.64 2.64 1.38
B 1.80 0.20 -0.30
H 2.16 2.73 -0.35
H -2.14 -2.08 0.68
H -2.22 -4.32 -2.42
H 2.85 -0.88 -1.55
H 0.75 1.14 2.02
H -0.21 -0.32 3.34
O 2.53 -0.12 0.83
H -3.22 -4.22 -0.96
C -0.06 -2.38 0.77
N 0.63 2.93 -1.74
O -1.05 0.26 1.54
H -1.58 -1.26 2.72
SMILES: Cc1nc(C#N)c(NCO[C@@H]2CC[C@@H]3NCC[C@@]32B(O)O)[nH]1

42
C13H20BN5O3
C -0.79 -0.14 -5.19
C -0.20 -1.05 -4.28
H 2.61 -3.78 -2.76
H -0.65 1.42 4.19
C 1.80 0.61 2.50
H -1.40 0.68 -2.58
H -0.63 4.23 2.01
H -1.06 2.64 0.39
H 0.54 0.83 -0.24
C -1.30 2.25 1.38
H 1.26 2.30 1.32
H -2.10 -1.39 -1.03
C 1.50 -0.37 1.32
H 0.55 -2.21 -1.45
C -1.49 -0.50 -0.87
H -1.45 -1.35 1.69
C 0.91 -2.72 -3.51
C 1.72 -3.96 -3.37
N 0.41 -2.03 -2.43
C 0.25 0.19 0.60
O -1.17 0.59 4.13
H 1.55 0.16 3.46
H 2.04 -4.28 -4.35
N -1.31 0.65 -5.86
H 1.27 -1.36 1.70
C -0.29 -0.96 -2.91
C -0.42 1.03 1.69
H -2.37 2.05 1.41
H -1.68 3.44 3.19
N 0.30 2.67 3.17
O -1.64 -1.08 2.59
H 2.84 0.92 2.53
N 0.57 -2.16 -4.64
C 0.84 1.75 2.18
C -0.88 3.27 2.47
H 0.96 3.39 3.43
H 2.34 -0.46 0.63
H 1.14 -4.75 -2.90
H -2.11 0.30 -0.47
B -1.09 0.13 2.86
O -0.51 -0.91 0.07
N -0.87 -0.03 -2.08
SMILES: Cc1nc(C#N)c(NCO[C@@H]2CC[C@@H]3NCC[C@]32B(O)O)[nH]1